# Bond lengths and angles of O=C1NC(=O)[C@@H]([N+](=O)[O-])[C@@H]1Br (calculated, gas phase, atoms numbered as in the SMILES, hydrogens last)

bond,length (Å)
O1=C2,1.196
C2-N3,1.388
N3-C4,1.376
C4=O5,1.198
C4-C6,1.538
C6-N7,1.501
N7=O8,1.223
N7-O9,1.213
C6-C10,1.522
C10-Br11,1.935
C10-C2,1.524

angle,value (degrees)
O1-C2-N3,126.0
O1-C2-C10,127.4
N3-C2-C10,106.5
C2-N3-C4,115.3
N3-C4-O5,127.2
N3-C4-C6,106.6
O5-C4-C6,126.2
C4-C6-N7,106.4
C4-C6-C10,104.8
N7-C6-C10,110.4
C6-N7-O8,115.9
C6-N7-O9,117.5
O8-N7-O9,126.6
C6-C10-Br11,110.4